Computed forces (hartree/bohr, ±0.00018) and positions (bohr), a distorted molecule. Atoms in the order of the SMILES, hydrogens last

CC(=O)/C=C\c1ccc([N+](=O)[O-])cc1:

Energy above the relaxed shape: 0.1717 hartree

23
forces, positions
C -0.1427 0.0786 0.1119 2.842 3.957 -6.561
C -0.0429 0.0011 -0.2014 2.357 2.463 -4.113
O 0.1122 0.0678 0.2103 3.323 2.957 -2.325
C -0.0819 -0.1169 -0.0673 0.849 0.412 -4.437
C -0.0176 -0.0029 -0.0219 -0.336 -1.203 -2.805
C 0.0489 0.0370 0.0258 -0.725 -1.178 -0.083
C -0.0257 -0.0187 -0.0805 0.933 0.137 1.792
C -0.0366 -0.0599 -0.0320 0.428 0.034 4.263
C 0.0543 0.0835 -0.0035 -1.447 -1.780 5.048
N -0.0539 -0.0891 0.1856 -1.985 -1.563 7.550
O 0.0604 0.0631 -0.0539 -3.929 -3.172 8.497
O -0.0272 -0.0052 -0.0858 -0.625 -0.644 9.393
C -0.0158 0.0025 0.0328 -2.933 -2.989 3.397
C -0.0404 -0.0617 -0.0615 -2.655 -2.518 0.925
H 0.0231 0.0332 -0.0021 3.779 5.506 -5.805
H 0.0499 -0.0163 0.0097 0.764 4.680 -7.206
H 0.0693 -0.0759 -0.1138 3.632 3.111 -7.898
H 0.0100 0.0160 0.0586 0.484 -0.172 -6.644
H 0.0159 0.0184 0.0124 -1.494 -2.723 -3.764
H 0.0026 0.0058 0.0071 2.491 1.123 0.945
H 0.0346 0.0299 0.0576 1.787 0.852 5.290
H -0.0191 -0.0182 0.0020 -4.416 -4.006 4.225
H 0.0226 0.0282 0.0099 -3.972 -3.761 -0.281